**Vibrations, computed (isolated molecules, harmonic)**

**C[C@@H]1O[C@@H]2[C@@H](CC[C@H]1Cl)[C@H]1CCC[C@H](CN)[C@@H]1N2CCO, C16H29ClN2O2**

Vibrational wavenumbers, cm⁻¹: 42, 47, 63, 69, 93, 102, 111, 124, 158, 173, 190, 213, 222, 228, 237, 243, 256, 262, 291, 302, 326, 352, 383, 411, 427, 441, 447, 458, 477, 483, 499, 506, 532, 581, 615, 688, 708, 769, 779, 802, 839, 855, 867, 878, 897, 899, 914, 920, 937, 949, 988, 996, 1018, 1033, 1049, 1056, 1072, 1082, 1086, 1094, 1102, 1109, 1114, 1128, 1141, 1147, 1156, 1167, 1171, 1182, 1188, 1207, 1214, 1227, 1243, 1250, 1263, 1267, 1281, 1289, 1303, 1317, 1320, 1327, 1336, 1344, 1353, 1359, 1369, 1371, 1378, 1383, 1386, 1390, 1394, 1398, 1400, 1404, 1408, 1413, 1414, 1432, 1441, 1443, 1488, 1489, 1492, 1496, 1498, 1498, 1505, 1513, 1515, 1527, 1660, 2877, 2887, 2948, 3000, 3020, 3027, 3031, 3037, 3041, 3042, 3044, 3045, 3059, 3063, 3068, 3069, 3074, 3080, 3081, 3084, 3094, 3103, 3108, 3113, 3122, 3142, 3492, 3578, 3777
Zero-point energy: 12.228 eV
Entropy at 298.15 K (vibrations below 60 cm^-1 counted as 60): 620.1 J/(mol K)
Rotational constants (GHz): 0.468, 0.181, 0.141

**C[C@@H]1O[C@@H]2[C@H](CC[C@@H]1Cl)[C@H]1CCC[C@@H](CN)[C@@H]1N2CCO, C16H29ClN2O2**

Vibrational wavenumbers, cm⁻¹: 42, 50, 61, 75, 87, 114, 132, 145, 164, 188, 201, 222, 231, 236, 251, 260, 270, 305, 316, 324, 337, 354, 386, 418, 432, 446, 464, 485, 497, 527, 554, 574, 588, 627, 648, 679, 735, 747, 803, 825, 834, 853, 858, 872, 881, 888, 903, 926, 940, 950, 972, 978, 999, 1007, 1022, 1041, 1053, 1070, 1083, 1104, 1104, 1109, 1112, 1122, 1130, 1133, 1150, 1166, 1175, 1181, 1187, 1202, 1216, 1221, 1244, 1250, 1258, 1262, 1279, 1285, 1306, 1310, 1328, 1331, 1336, 1352, 1357, 1362, 1363, 1371, 1381, 1384, 1386, 1394, 1395, 1402, 1405, 1412, 1416, 1422, 1429, 1430, 1437, 1461, 1486, 1488, 1490, 1492, 1495, 1499, 1500, 1504, 1506, 1534, 1661, 2940, 2970, 2976, 2993, 3001, 3006, 3013, 3015, 3020, 3022, 3031, 3038, 3039, 3043, 3045, 3062, 3067, 3076, 3080, 3081, 3083, 3084, 3089, 3125, 3134, 3140, 3510, 3591, 3689
Zero-point energy: 12.250 eV
Entropy at 298.15 K (vibrations below 60 cm^-1 counted as 60): 606.3 J/(mol K)
Rotational constants (GHz): 0.417, 0.221, 0.166

**C[C@@H]1O[C@@H]2S[C@@](NO)(C(F)(F)F)O[C@H]2C[C@@H]1C(=O)O, C9H12F3NO5S**

Vibrational wavenumbers, cm⁻¹: 25, 40, 51, 55, 105, 112, 149, 170, 185, 220, 234, 246, 264, 276, 284, 308, 330, 344, 364, 376, 401, 424, 455, 479, 495, 514, 550, 556, 603, 615, 636, 691, 729, 753, 790, 831, 838, 846, 877, 932, 950, 969, 1008, 1036, 1074, 1078, 1086, 1118, 1137, 1147, 1160, 1176, 1190, 1197, 1218, 1226, 1235, 1276, 1284, 1304, 1334, 1343, 1349, 1353, 1390, 1395, 1415, 1425, 1429, 1446, 1488, 1498, 1499, 1512, 1814, 2988, 3003, 3053, 3056, 3071, 3083, 3116, 3139, 3146, 3515, 3760, 3821
Zero-point energy: 6.228 eV
Entropy at 298.15 K (vibrations below 60 cm^-1 counted as 60): 564.9 J/(mol K)
Rotational constants (GHz): 0.753, 0.205, 0.188

**C[C@@H]1OC[C@@H](/C=C/[C@@]2(O)C[C@@H]3CCCCC[C@@]3(O)C2)[C@H]1P(C)C, C19H33O3P**

Vibrational wavenumbers, cm⁻¹: 15, 25, 34, 45, 68, 75, 95, 108, 144, 145, 162, 179, 193, 206, 208, 219, 232, 240, 250, 252, 271, 290, 297, 310, 326, 343, 364, 368, 380, 405, 407, 439, 448, 456, 473, 514, 541, 564, 599, 659, 674, 688, 702, 726, 730, 743, 755, 791, 800, 822, 825, 847, 859, 870, 877, 894, 911, 916, 921, 928, 943, 956, 962, 963, 986, 1001, 1018, 1030, 1038, 1042, 1047, 1067, 1086, 1095, 1099, 1107, 1118, 1125, 1129, 1138, 1140, 1170, 1172, 1191, 1219, 1230, 1242, 1247, 1252, 1265, 1268, 1279, 1295, 1298, 1312, 1312, 1317, 1324, 1327, 1328, 1343, 1348, 1357, 1363, 1374, 1380, 1382, 1388, 1397, 1400, 1404, 1410, 1411, 1455, 1466, 1469, 1475, 1475, 1482, 1483, 1485, 1490, 1493, 1493, 1502, 1503, 1509, 1521, 1717, 2991, 2999, 3003, 3011, 3020, 3020, 3021, 3022, 3027, 3032, 3038, 3038, 3040, 3057, 3061, 3064, 3068, 3069, 3081, 3094, 3096, 3107, 3108, 3108, 3108, 3116, 3124, 3124, 3126, 3130, 3159, 3728, 3799
Zero-point energy: 13.535 eV
Entropy at 298.15 K (vibrations below 60 cm^-1 counted as 60): 683.9 J/(mol K)
Rotational constants (GHz): 0.560, 0.100, 0.091

**C[C@@H]1OC[C@@H](/C=C\[C@]2(O)C[C@@H]3CCCCC[C@@]3(O)C2)[C@H]1P(C)C, C19H33O3P**

Vibrational wavenumbers, cm⁻¹: 17, 28, 36, 49, 68, 87, 97, 114, 133, 152, 168, 175, 185, 190, 219, 221, 245, 250, 256, 266, 279, 288, 298, 310, 322, 343, 358, 375, 375, 390, 412, 428, 453, 461, 484, 533, 555, 570, 620, 643, 668, 690, 692, 722, 730, 742, 785, 792, 794, 800, 817, 829, 856, 859, 886, 890, 906, 914, 918, 923, 940, 959, 962, 968, 988, 1005, 1013, 1025, 1033, 1055, 1061, 1066, 1076, 1081, 1095, 1104, 1115, 1118, 1128, 1142, 1154, 1164, 1177, 1203, 1222, 1230, 1235, 1249, 1250, 1267, 1276, 1278, 1292, 1295, 1316, 1317, 1323, 1331, 1331, 1339, 1344, 1362, 1365, 1376, 1382, 1386, 1388, 1392, 1396, 1406, 1410, 1414, 1416, 1454, 1467, 1468, 1470, 1478, 1481, 1482, 1485, 1494, 1494, 1499, 1501, 1504, 1518, 1528, 1702, 2999, 3004, 3009, 3013, 3024, 3024, 3026, 3029, 3031, 3032, 3035, 3040, 3054, 3061, 3064, 3067, 3072, 3075, 3078, 3088, 3095, 3113, 3115, 3117, 3123, 3124, 3127, 3130, 3134, 3135, 3141, 3633, 3830
Zero-point energy: 13.549 eV
Entropy at 298.15 K (vibrations below 60 cm^-1 counted as 60): 680.2 J/(mol K)
Rotational constants (GHz): 0.539, 0.111, 0.102

**C[C@@H]1OC[C@@H](C[C@@H](N)O)[C@]2(NN)CC[C@@H](P(C)C)[C@@H]12, C13H28N3O2P**

Vibrational wavenumbers, cm⁻¹: 39, 41, 59, 66, 89, 125, 130, 134, 148, 172, 188, 204, 214, 221, 234, 241, 250, 268, 279, 283, 287, 314, 330, 354, 367, 385, 403, 425, 462, 471, 476, 522, 530, 566, 586, 669, 677, 705, 726, 735, 777, 828, 829, 837, 844, 862, 875, 882, 889, 905, 933, 949, 964, 967, 970, 1005, 1018, 1036, 1046, 1055, 1081, 1088, 1111, 1120, 1121, 1140, 1146, 1163, 1180, 1195, 1208, 1222, 1234, 1245, 1270, 1290, 1300, 1304, 1314, 1315, 1319, 1324, 1329, 1337, 1347, 1362, 1370, 1377, 1393, 1395, 1403, 1404, 1412, 1455, 1465, 1476, 1477, 1480, 1480, 1488, 1494, 1498, 1499, 1510, 1516, 1662, 1678, 2990, 3013, 3017, 3024, 3027, 3030, 3034, 3035, 3048, 3059, 3063, 3065, 3084, 3096, 3105, 3109, 3111, 3112, 3122, 3128, 3132, 3143, 3468, 3504, 3513, 3564, 3596, 3840
Zero-point energy: 11.399 eV
Entropy at 298.15 K (vibrations below 60 cm^-1 counted as 60): 625.2 J/(mol K)
Rotational constants (GHz): 0.655, 0.205, 0.186